**Electron affinities of radicals (calculated, isolated molecules, 298.15 K, from a machine-learned potential, ±0.6 kcal/mol)**

radical	anion	electron affinity (kcal/mol)
CC(C[O])NC(=O)c1ccccc1	CC(C[O-])NC(=O)c1ccccc1	62.1
CC(CO)[N]C(=O)c1ccccc1	CC(CO)[N-]C(=O)c1ccccc1	75.8
CC(Cc1ccccc1)[N]C(=O)c1ccccc1	CC(Cc1ccccc1)[N-]C(=O)c1ccccc1	71.6
CC(F)[N]C(=O)c1ccccc1	CC(F)[N-]C(=O)c1ccccc1	76.2
CC([NH])NC(=O)c1ccccc1	CC([NH-])NC(=O)c1ccccc1	36.2
CC(N)[N]C(=O)c1ccccc1	CC(N)[N-]C(=O)c1ccccc1	70.2